One bond to hydrogen stretched or pressed: computed positions (pm) and forces (nN, ±0.014); atoms in the order of the SMILES, hydrogens last

molecule,bond,relaxed length (pm),length (pm),"force on H, away from its neighbour (nN)",energy above the relaxed shape (zJ)
C/C(=C/CN)c1ccco1,C4–H16,109.0,130.8,-6.210,83
OC[C@H](O)[C@@H](O)CCF,C2–H11,109.2,100.5,5.753,23

# C/C(=C/CN)c1ccco1

21
positions, forces
C -79.4 -69.2 217.8 -0.019 0.007 0.046
C -63.8 -17.8 77.3 0.020 0.038 -0.131
C -156.4 63.6 23.2 -0.338 0.108 -0.050
C -158.0 122.8 -115.3 -4.865 1.341 -1.206
N -77.8 244.3 -132.9 -0.411 -0.009 0.009
C 56.9 -63.5 10.5 0.029 -0.016 0.030
C 150.0 -156.1 48.0 -0.023 0.005 0.007
C 249.4 -158.5 -54.6 0.056 -0.029 -0.021
C 210.4 -66.9 -146.5 -0.006 -0.034 0.038
O 93.9 -7.9 -108.9 -0.042 0.027 0.004
H -84.1 -178.2 219.0 -0.007 0.002 -0.006
H -170.9 -30.9 262.4 0.013 -0.002 -0.021
H 4.9 -39.5 280.2 0.002 0.003 -0.006
H -239.0 91.1 87.9 0.013 0.012 0.014
H -123.5 49.9 -188.1 -0.276 0.081 -0.092
H -281.5 152.4 -146.4 5.860 -1.450 1.456
H -107.4 314.8 -66.5 0.004 -0.021 -0.011
H 18.6 222.8 -111.1 0.006 -0.097 -0.017
H 147.4 -215.5 137.6 0.007 0.004 -0.018
H 337.7 -219.6 -59.2 -0.035 0.022 0.009
H 251.9 -33.2 -239.5 0.011 0.012 -0.029

# OC[C@H](O)[C@@H](O)CCF

20
positions, forces
O -77.1 131.5 234.5 -0.184 0.029 0.001
C 58.0 120.4 190.6 -2.648 -4.579 -1.285
C 66.9 95.2 41.0 -0.016 -0.162 -0.039
O 9.8 204.4 -29.4 -0.042 -0.005 0.015
C -1.3 -35.4 -0.1 0.031 0.006 0.013
O -142.8 -18.6 4.8 -0.032 -0.006 -0.005
C 33.2 -76.5 -141.8 -0.058 0.015 -0.012
C -29.2 -208.4 -179.7 -0.005 0.024 -0.028
F 23.8 -309.2 -99.5 0.012 -0.020 0.003
H -109.9 215.6 201.4 0.010 -0.040 0.038
H 109.1 203.9 213.5 2.876 4.806 1.316
H 101.5 36.9 245.4 -0.046 -0.092 -0.038
H 172.7 90.0 14.0 -0.002 0.010 -0.004
H -80.2 176.9 -50.9 0.039 0.014 0.012
H 29.6 -114.6 68.9 0.008 0.011 -0.009
H -164.3 5.7 95.7 0.017 0.014 -0.004
H -2.1 0.3 -211.0 0.015 -0.013 0.007
H 141.5 -83.7 -152.4 0.028 0.001 0.004
H -7.2 -234.3 -283.2 -0.006 -0.006 0.020
H -136.8 -207.2 -163.7 0.002 -0.002 -0.008